Electron affinities of radicals (calculated, isolated molecules, 298.15 K, from a machine-learned potential, ±0.5 kcal/mol)

radical: anion | electron affinity (kcal/mol)
C#CC=C[N]CC=C: C#CC=C[N-]CC=C | 41.2
C#CC1[CH]C(=O)OC1: C#CC1[CH-]C(=O)OC1 | 47.7
[C]#CC=CNCC=C: [C-]#CC=CNCC=C | 57.3
[C]#CC1COC(=O)C1: [C-]#CC1COC(=O)C1 | 80.4